Enthalpies of homolysis of CSC(C(=O)O)C(=O)O, calculated (gas phase, 298.15 K, from a machine-learned potential, ±0.5 kcal/mol)

bond: radicals formed; enthalpy of homolysis (kcal/mol)
- C-O: CSC([C]=O)C(=O)O + hydroxyl radical, [OH]; 108.9
- O-H: CSC(C([O])=O)C(=O)O + hydrogen atom, [H]; 104.3
- C-H: [CH2]SC(C(=O)O)C(=O)O + hydrogen atom, [H]; 96.2
- C-H: CS[C](C(=O)O)C(=O)O + hydrogen atom, [H]; 84.0
- C-S: methyl radical, [CH3] + O=C(O)C([S])C(=O)O; 76.5
- C-C: CS[CH]C(=O)O + O=[C]O; 73.0
- C-S: C[S] + O=C(O)[CH]C(=O)O; 62.8